**Geometry and vibrations of OB(O)[C@@H]1N[C@H]1c1ccco1, C6H8BNO3, computed (gas phase, Å, at the energy minimum)**

19
OB(O)[C@@H]1N[C@H]1c1ccco1
C -0.217 -0.409 3.318
H 0.376 1.685 -2.841
H -1.647 1.040 -0.581
B 0.652 -0.187 -2.693
H 1.689 -1.180 -3.984
H -0.017 -0.540 4.366
C 0.290 0.561 -0.202
H 1.250 1.057 -0.271
O 1.175 -1.338 -3.190
H 1.622 0.591 2.472
C -1.347 -0.772 2.667
O -1.259 -0.457 1.343
H -2.262 -1.240 2.977
H -0.831 -1.054 -1.132
C -0.040 0.122 1.156
C -0.211 -0.205 -1.387
O 0.891 1.006 -3.297
N -0.752 1.142 -1.049
C 0.638 0.180 2.330

Frequencies (harmonic, cm-1): 50, 77, 81, 130, 182, 226, 353, 392, 435, 525, 559, 606, 650, 682, 716, 744, 756, 806, 823, 842, 878, 890, 900, 951, 1021, 1028, 1035, 1086, 1095, 1103, 1146, 1177, 1193, 1228, 1265, 1297, 1314, 1383, 1426, 1435, 1486, 1558, 1651, 3163, 3169, 3260, 3270, 3295, 3515, 3739, 3858
Zero-point energy: 385.5 kJ/mol
Entropy at 298.15 K (vibrations below 60 cm^-1 counted as 60): 413.0 J/(mol K)
Rotational constants (GHz): 3.130, 0.529, 0.520